# Bond strengths (calculated, isolated molecules, 298.15 K, ±0.5 kcal/mol)

## CS(=O)CCC(Cl)c1ccncc1

{"bond": "C-H", "radicals_formed": "CS(=O)CCC(Cl)c1[c]cncc1 + [H]", "bond_dissociation_enthalpy_kcal_per_mol": 114.3}
{"bond": "C-H", "radicals_formed": "CS(=O)CCC(Cl)c1c[c]ncc1 + [H]", "bond_dissociation_enthalpy_kcal_per_mol": 107.4}
{"bond": "C-H", "radicals_formed": "[CH2]S(=O)CCC(Cl)c1ccncc1 + [H]", "bond_dissociation_enthalpy_kcal_per_mol": 102.3}
{"bond": "C-C", "radicals_formed": "CS(=O)CC[CH]Cl + [c]1ccncc1", "bond_dissociation_enthalpy_kcal_per_mol": 100.5}
{"bond": "C-H", "radicals_formed": "CS(=O)[CH]CC(Cl)c1ccncc1 + [H]", "bond_dissociation_enthalpy_kcal_per_mol": 98.5}
{"bond": "C-H", "radicals_formed": "CS(=O)C[CH]C(Cl)c1ccncc1 + [H]", "bond_dissociation_enthalpy_kcal_per_mol": 97.4}
{"bond": "C-C", "radicals_formed": "[CH2]S(C)=O + [CH2]C(Cl)c1ccncc1", "bond_dissociation_enthalpy_kcal_per_mol": 91.4}
{"bond": "C-H", "radicals_formed": "CS(=O)CC[C](Cl)c1ccncc1 + [H]", "bond_dissociation_enthalpy_kcal_per_mol": 87.2}
{"bond": "C-C", "radicals_formed": "[CH2]CS(C)=O + Cl[CH]c1ccncc1", "bond_dissociation_enthalpy_kcal_per_mol": 77.3}
{"bond": "C-Cl", "radicals_formed": "CS(=O)CC[CH]c1ccncc1 + [Cl]", "bond_dissociation_enthalpy_kcal_per_mol": 74.0}
{"bond": "C-S", "radicals_formed": "C[S]=O + [CH2]CC(Cl)c1ccncc1", "bond_dissociation_enthalpy_kcal_per_mol": 55.7}
{"bond": "C-S", "radicals_formed": "[CH3] + O=[S]CCC(Cl)c1ccncc1", "bond_dissociation_enthalpy_kcal_per_mol": 55.5}

## CSC(Cl)CCCC(C)=O

{"bond": "C-H", "radicals_formed": "CSC(Cl)[CH]CCC(C)=O + [H]", "bond_dissociation_enthalpy_kcal_per_mol": 97.6}
{"bond": "C-H", "radicals_formed": "CSC(Cl)C[CH]CC(C)=O + [H]", "bond_dissociation_enthalpy_kcal_per_mol": 97.5}
{"bond": "C-H", "radicals_formed": "[CH2]C(=O)CCCC(Cl)SC + [H]", "bond_dissociation_enthalpy_kcal_per_mol": 96.4}
{"bond": "C-H", "radicals_formed": "[CH2]SC(Cl)CCCC(C)=O + [H]", "bond_dissociation_enthalpy_kcal_per_mol": 95.2}
{"bond": "C-H", "radicals_formed": "CSC(Cl)CC[CH]C(C)=O + [H]", "bond_dissociation_enthalpy_kcal_per_mol": 92.3}
{"bond": "C-H", "radicals_formed": "CS[C](Cl)CCCC(C)=O + [H]", "bond_dissociation_enthalpy_kcal_per_mol": 90.6}
{"bond": "C-C", "radicals_formed": "[CH2]C(Cl)SC + [CH2]CC(C)=O", "bond_dissociation_enthalpy_kcal_per_mol": 90.0}
{"bond": "C-C", "radicals_formed": "CSC(Cl)CCC[C]=O + [CH3]", "bond_dissociation_enthalpy_kcal_per_mol": 85.0}
{"bond": "C-C", "radicals_formed": "[CH2]CC(Cl)SC + [CH2]C(C)=O", "bond_dissociation_enthalpy_kcal_per_mol": 84.6}
{"bond": "C-C", "radicals_formed": "CS[CH]Cl + [CH2]CCC(C)=O", "bond_dissociation_enthalpy_kcal_per_mol": 83.9}
{"bond": "C-C", "radicals_formed": "[CH2]CCC(Cl)SC + C[C]=O", "bond_dissociation_enthalpy_kcal_per_mol": 83.8}
{"bond": "C-Cl", "radicals_formed": "CS[CH]CCCC(C)=O + [Cl]", "bond_dissociation_enthalpy_kcal_per_mol": 77.0}
{"bond": "C-S", "radicals_formed": "[CH3] + CC(=O)CCCC([S])Cl", "bond_dissociation_enthalpy_kcal_per_mol": 76.0}
{"bond": "C-S", "radicals_formed": "C[S] + CC(=O)CCC[CH]Cl", "bond_dissociation_enthalpy_kcal_per_mol": 70.4}

## CSC(Cl)CCOC(F)(F)F

{"bond": "C-F", "radicals_formed": "CSC(Cl)CCO[C](F)F + [F]", "bond_dissociation_enthalpy_kcal_per_mol": 128.2}
{"bond": "C-O", "radicals_formed": "CSC(Cl)CC[O] + F[C](F)F", "bond_dissociation_enthalpy_kcal_per_mol": 105.0}
{"bond": "C-H", "radicals_formed": "CSC(Cl)[CH]COC(F)(F)F + [H]", "bond_dissociation_enthalpy_kcal_per_mol": 101.1}
{"bond": "C-O", "radicals_formed": "[CH2]CC(Cl)SC + [O]C(F)(F)F", "bond_dissociation_enthalpy_kcal_per_mol": 99.6}
{"bond": "C-H", "radicals_formed": "CSC(Cl)C[CH]OC(F)(F)F + [H]", "bond_dissociation_enthalpy_kcal_per_mol": 99.5}
{"bond": "C-H", "radicals_formed": "[CH2]SC(Cl)CCOC(F)(F)F + [H]", "bond_dissociation_enthalpy_kcal_per_mol": 95.5}
{"bond": "C-H", "radicals_formed": "CS[C](Cl)CCOC(F)(F)F + [H]", "bond_dissociation_enthalpy_kcal_per_mol": 92.2}
{"bond": "C-C", "radicals_formed": "[CH2]C(Cl)SC + [CH2]OC(F)(F)F", "bond_dissociation_enthalpy_kcal_per_mol": 91.4}
{"bond": "C-C", "radicals_formed": "CS[CH]Cl + [CH2]COC(F)(F)F", "bond_dissociation_enthalpy_kcal_per_mol": 84.6}
{"bond": "C-Cl", "radicals_formed": "CS[CH]CCOC(F)(F)F + [Cl]", "bond_dissociation_enthalpy_kcal_per_mol": 77.7}
{"bond": "C-S", "radicals_formed": "[CH3] + FC(F)(F)OCCC([S])Cl", "bond_dissociation_enthalpy_kcal_per_mol": 76.4}
{"bond": "C-S", "radicals_formed": "C[S] + FC(F)(F)OCC[CH]Cl", "bond_dissociation_enthalpy_kcal_per_mol": 71.1}

## CSC(Cl)CCc1ccc(C)cc1

{"bond": "C-H", "radicals_formed": "CSC(Cl)CCc1c[c]c(C)cc1 + [H]", "bond_dissociation_enthalpy_kcal_per_mol": 112.3}
{"bond": "C-H", "radicals_formed": "CSC(Cl)CCc1[c]cc(C)cc1 + [H]", "bond_dissociation_enthalpy_kcal_per_mol": 112.2}
{"bond": "C-C", "radicals_formed": "[CH2]CC(Cl)SC + Cc1cc[c]cc1", "bond_dissociation_enthalpy_kcal_per_mol": 104.4}
{"bond": "C-C", "radicals_formed": "CSC(Cl)CCc1cc[c]cc1 + [CH3]", "bond_dissociation_enthalpy_kcal_per_mol": 103.4}
{"bond": "C-H", "radicals_formed": "CSC(Cl)[CH]Cc1ccc(C)cc1 + [H]", "bond_dissociation_enthalpy_kcal_per_mol": 98.6}
{"bond": "C-H", "radicals_formed": "[CH2]SC(Cl)CCc1ccc(C)cc1 + [H]", "bond_dissociation_enthalpy_kcal_per_mol": 95.2}
{"bond": "C-H", "radicals_formed": "CS[C](Cl)CCc1ccc(C)cc1 + [H]", "bond_dissociation_enthalpy_kcal_per_mol": 92.2}
{"bond": "C-H", "radicals_formed": "[CH2]c1ccc(CCC(Cl)SC)cc1 + [H]", "bond_dissociation_enthalpy_kcal_per_mol": 89.4}
{"bond": "C-H", "radicals_formed": "CSC(Cl)C[CH]c1ccc(C)cc1 + [H]", "bond_dissociation_enthalpy_kcal_per_mol": 88.8}
{"bond": "C-C", "radicals_formed": "CS[CH]Cl + [CH2]Cc1ccc(C)cc1", "bond_dissociation_enthalpy_kcal_per_mol": 85.2}
{"bond": "C-C", "radicals_formed": "[CH2]C(Cl)SC + [CH2]c1ccc(C)cc1", "bond_dissociation_enthalpy_kcal_per_mol": 78.7}
{"bond": "C-Cl", "radicals_formed": "CS[CH]CCc1ccc(C)cc1 + [Cl]", "bond_dissociation_enthalpy_kcal_per_mol": 78.6}
{"bond": "C-S", "radicals_formed": "[CH3] + Cc1ccc(CCC([S])Cl)cc1", "bond_dissociation_enthalpy_kcal_per_mol": 75.1}
{"bond": "C-S", "radicals_formed": "C[S] + Cc1ccc(CC[CH]Cl)cc1", "bond_dissociation_enthalpy_kcal_per_mol": 71.3}